# Reaction enthalpies from bond strengths (computed, isolated molecules, 298.15 K, bond dissociation enthalpies in kJ/mol, from a machine-learned potential, ±2 kJ/mol)

CCOc1nnno1 + C → CC(C)Oc1nnno1 + [H][H]: ΔH 34.6 kJ/mol
  broken: C-H in CCOc1nnno1 416.8, C-H in C 438.0
  formed: C-C in CC(C)Oc1nnno1 384.8, H-H in [H][H] 435.4

O=C(O)c1cccnc1C(=O)O + F → O=C(O)c1cccnc1F + O=CO: ΔH 57.2 kJ/mol
  broken: C-C in O=C(O)c1cccnc1C(=O)O 415.9, F-H in F 570.3
  formed: C-F in O=C(O)c1cccnc1F 517.4, C-H in O=CO 411.6